**Calculated binding of pairs of molecules (gas phase, best geometry found, against the relaxed molecules far apart, ±0.004 eV)**

{"pair": "CC[C@@H](Cl)C=O with hydrogen bromide, Br", "energy_gained_on_contact_ev": 0.211}

15
CC[C@@H](Cl)C=O and Br, energy gained on contact 0.211 eV
C 1.7717 -0.3472 -0.4477
C 0.8709 -0.9433 0.6269
C -0.5774 -1.0232 0.1694
Cl -1.5840 -1.8062 1.4232
C -1.1594 0.3499 -0.0333
O -1.4783 0.7805 -1.1170
H 2.8025 -0.3251 -0.1025
H 1.7341 -0.9362 -1.3632
H 1.4816 0.6730 -0.6965
H 1.1942 -1.9510 0.8860
H 0.9158 -0.3505 1.5425
H -0.6854 -1.6004 -0.7450
H -1.2606 0.9604 0.8800
Br -2.0812 3.8984 -0.1951
H -1.9446 2.6209 -0.8276